## Bonds broken and formed (computed, gas phase, 298.15 K, bond dissociation enthalpies in kJ/mol, ±2 kJ/mol)

CC(CBr)CCc1ccccc1 + [H][H] → CCCCc1ccccc1 + CBr: ΔH -26 kJ/mol
  broken: C-C in CC(CBr)CCc1ccccc1 373, H-H in [H][H] 435
  formed: C-H in CCCCc1ccccc1 413, C-H in CBr 421